Enthalpies of isomers, calculated (isolated molecules, 298.15 K)

**C17H24N4O2 (±0.3 kcal/mol)**

isomer: ΔH relative to the lowest isomer listed (kcal/mol)
C#C[C@H]1CCC[C@@](CC)(C(=O)Nc2cnc(N(C)C)cn2)OC1: 0.0
C#C[C@H]1CCC[C@](CC)(C(=O)Nc2cnc(N(C)C)cn2)OC1: 5.2

**C6H10O4 (±0.5 kcal/mol)**

CC(CC(=O)O)CC(=O)O: 0.0
C[C@H](O)C(=O)CCC(=O)O: 16.2
CC(=O)CC[C@H](O)C(=O)O: 17.2
CC(=O)COC(=O)[C@H](C)O: 28.4
CC(=O)O[C@H]1C[C@@H](O)CO1: 30.0
CC(=O)OC[C@H](O)CC=O: 31.8
CC[C@H](O)C(=O)OCC=O: 36.2
CC(=O)[C@H](O)[C@@H](O)CC=O: 38.4

**C12H14O3S (±0.3 kcal/mol)**

C=C(/C=C/c1ccc(OC)cc1)S(C)(=O)=O: 0.0
C=C(/C=C\c1ccc(OC)cc1)S(C)(=O)=O: 3.7

**C6H8F2O (±0.19 kcal/mol)**

C=C[C@H](O)/C=C/C(F)F: 0.0
C=C[C@H](O)/C=C\C(F)F: 2.7

**C5H10BrN (±0.17 kcal/mol)**

CCC/C(Br)=N/C: 0.0
CCC/C(Br)=N\C: 6.1

**C8H14O2Si (±0.5 kcal/mol)**

O=C(/C=C(\O)C1CCC1)C[SiH3]: 0.0
O=C(C[SiH3])C(=O)CC1CCC1: 7.3
CC#CC[C@H](C)OC(=O)C[SiH3]: 8.6
O=C(/C=C(\O)[SiH3])CC1CCC1: 9.1
C=C[C@H](CC(C)=O)O/C=C/[SiH3]: 18.2

**C8H6O2 (±0.2 kcal/mol)**

C#CC(=O)/C(C=O)=C/C=C: 0.0
C#CC(=O)/C(C=O)=C\C=C: 1.6

**C16H21NO5S (±0.3 kcal/mol)**

CC[C@H]1[C@@H](OC(=O)c2ccccn2)[C@H](S(C)(=O)=O)C[C@@H]1C(C)=O: 0.0
CC[C@H]1[C@H](OC(=O)c2ccccn2)[C@H](S(C)(=O)=O)C[C@@H]1C(C)=O: 1.4
CC[C@H]1[C@H](OC(=O)c2ccccn2)[C@@H](S(C)(=O)=O)C[C@@H]1C(C)=O: 1.5
CC[C@H]1[C@H](OC(=O)c2ccccn2)[C@H](S(C)(=O)=O)C[C@H]1C(C)=O: 2.7